Calculated positions (Å), a relaxed molecule. Atoms in the order of the SMILES, hydrogens last

{"atoms": ["N", "C", "C", "C", "C", "C", "C", "C", "C", "C", "C", "C", "C", "C", "S", "C", "C", "H", "H", "H", "H", "H", "H", "H", "H", "H", "H", "H", "H", "H"],
 "positions": [[0.056, -1.506, -6.105], [-0.021, -1.061, -5.038], [-0.114, -0.51, -3.717], [0.605, -1.09, -2.668], [0.516, -0.55, -1.395], [-0.288, 0.565, -1.144], [-0.363, 1.136, 0.236], [-1.599, 1.936, 0.701], [-1.404, 1.315, 2.1], [-0.598, 0.172, 1.433], [0.559, -0.448, 2.131], [0.716, -1.755, 2.505], [1.951, -2.005, 3.166], [2.715, -0.881, 3.279], [1.939, 0.48, 2.587], [-1.004, 1.13, -2.199], [-0.919, 0.603, -3.48], [1.226, -1.952, -2.859], [1.073, -0.999, -0.582], [0.539, 1.721, 0.44], [-1.569, 3.018, 0.612], [-2.505, 1.557, 0.226], [-0.752, 1.93, 2.72], [-2.286, 1.035, 2.67], [-1.28, -0.621, 1.119], [-0.034, -2.508, 2.313], [2.256, -2.971, 3.538], [3.688, -0.777, 3.728], [-1.634, 1.991, -2.017], [-1.472, 1.046, -4.296]]}

Bonds of each atom but hydrogen, with their lengths:
N1: C2 1.159
C2: N1 1.159, C3 1.434
C3: C2 1.434, C4 1.398, C17 1.394
C4: C3 1.398, C5 1.386, H18 1.079
C5: C4 1.386, C6 1.397, H19 1.083
C6: C5 1.397, C7 1.495, C16 1.395
C7: C6 1.495, C8 1.544, C10 1.555, H20 1.094
C8: C7 1.544, C9 1.543, H21 1.086, H22 1.091
C9: C8 1.543, C10 1.550, H23 1.090, H24 1.087
C10: C7 1.555, C9 1.550, C11 1.487, H25 1.092
C11: C10 1.487, C12 1.368, S15 1.724
C12: C11 1.368, C13 1.423, H26 1.080
C13: C12 1.423, C14 1.364, H27 1.079
C14: C13 1.364, S15 1.713, H28 1.077
S15: C11 1.724, C14 1.713
C16: C6 1.395, C17 1.388, H29 1.082
C17: C3 1.394, C16 1.388, H30 1.081

Triple bond: N1#C2
Aromatic bonds: C3:C4, C3:C17, C4:C5, C5:C6, C6:C16, C11:C12, C11:S15, C12:C13, C13:C14, C14:S15, C16:C17

SMILES: N#Cc1ccc([C@H]2CC[C@@H]2c2cccs2)cc1